Computed conformers (isolated molecules, atoms numbered as in the SMILES, hydrogens last, machine-learned potential, ±0.004 eV)

CC[C@@H]1C[C@@H](C2CC2)C(=O)O1

conformer: shape | ΔE (eV)
- 1: C1-C2-C3-C4 179°; C4-C5-C6-C7 158° | 0.000
- 2: C1-C2-C3-C4 -179°; C4-C5-C6-C7 -163° | 0.022
- 3: C1-C2-C3-C4 -64°; C4-C5-C6-C7 -164° | 0.031
- 4: C1-C2-C3-C4 60°; C4-C5-C6-C7 87° | 0.037
- 5: C1-C2-C3-C4 175°; C4-C5-C6-C7 160° | 0.039

CC[C@@H]1C[C@H](C2CC2)C(=O)O1

- 1: C1-C2-C3-C4 179°; C4-C5-C6-C7 157° | 0.000
- 2: C1-C2-C3-C4 179°; C4-C5-C6-C7 -159° | 0.008
- 3: C1-C2-C3-C4 -66°; C4-C5-C6-C7 156° | 0.009
- 4: C1-C2-C3-C4 -180°; C4-C5-C6-C7 34° | 0.018
- 5: C1-C2-C3-C4 -64°; C4-C5-C6-C7 34° | 0.028

CC[C@@H]1C[C@H](C=O)C(=O)O1

- 1: C1-C2-C3-C4 -180°; C4-C5-C6-O7 10° | 0.000
- 2: C1-C2-C3-C4 -64°; C4-C5-C6-O7 10° | 0.008
- 3: C1-C2-C3-C4 -72°; C4-C5-C6-O7 6° | 0.015
- 4: C1-C2-C3-C4 59°; C4-C5-C6-O7 11° | 0.028
- 5: C1-C2-C3-C4 61°; C4-C5-C6-O7 10° | 0.030

CC[C@@H]1C[C@@H](CN)C(=O)O1

- 1: C1-C2-C3-C4 175°; C4-C5-C6-N7 62°; C5-C6-N7-H22 77° | 0.000
- 2: C1-C2-C3-C4 176°; C4-C5-C6-N7 -172°; C5-C6-N7-H22 -63°; hydrogen bond N7-H···O9 2.29 Å | 0.023
- 3: C1-C2-C3-C4 -66°; C4-C5-C6-N7 57°; C5-C6-N7-H22 76° | 0.031
- 4: C1-C2-C3-C4 176°; C4-C5-C6-N7 -177°; C5-C6-N7-H22 -53° | 0.045
- 5: C1-C2-C3-C4 55°; C4-C5-C6-N7 -171°; C5-C6-N7-H22 -180°; hydrogen bond N7-H···O9 2.28 Å | 0.048

CC[C@@H]1C[C@@H](CO)C(=O)O1

- 1: C1-C2-C3-C4 175°; C4-C5-C6-O7 -179°; C5-C6-O7-H22 -54°; hydrogen bond O7-H···O9 2.09 Å | 0.000
- 2: C1-C2-C3-C4 -74°; C4-C5-C6-O7 -179°; C5-C6-O7-H22 -54°; hydrogen bond O7-H···O9 2.09 Å | 0.015
- 3: C1-C2-C3-C4 54°; C4-C5-C6-O7 61°; C5-C6-O7-H22 76° | 0.044
- 4: C1-C2-C3-C4 -66°; C4-C5-C6-O7 179°; C5-C6-O7-H22 -45°; hydrogen bond O7-H···O9 2.14 Å | 0.061
- 5: C1-C2-C3-C4 -66°; C4-C5-C6-O7 56°; C5-C6-O7-H22 83° | 0.075